Reaction thermochemistry, computed (gas phase, 298.15 K, ±0.7 kcal/mol):

reaction	type	ΔH (kcal/mol)
CSC(CN)CS + OO ⇌ CS(=O)C(CN)CS + O	oxidation of the sulfur atom with hydrogen peroxide	-52.7
CSC(CN)CS + C ⇌ CN + CSC(C)CS	exchange of groups with methane	4.9
CC(C)(C)C1CCC1=O + C ⇌ CC(C)C + CC1CCC1=O	exchange of groups with methane	5.3
CC(C)(C)C1CCC1=O + ClCl ⇌ CC(C)(C)C1CC(Cl)C1=O + Cl	chlorination of a saturated carbon	-28.1
CS(=O)(=O)c1cccc(C(F)(F)F)n1 + O[N+](=O)[O-] ⇌ CS(=O)(=O)c1nc(C(F)(F)F)ccc1[N+](=O)[O-] + O	nitration of the aromatic ring with nitric acid	-17.4
CS(=O)(=O)c1cccc(C(F)(F)F)n1 + O[N+](=O)[O-] ⇌ CS(=O)(=O)c1cc([N+](=O)[O-])cc(C(F)(F)F)n1 + O	nitration of the aromatic ring with nitric acid	-24.0
C#CCNC(=O)C(C)N + [H][H] ⇌ C=CCNC(=O)C(C)N	hydrogenation of the C#C bond to C=C	-42.2
C#CCNC(=O)C(C)N + O ⇌ C#CCN + CC(N)C(=O)O	hydrolysis of the C(=O)-N bond	6.8
C=COC(C=C)C(=C)C + [H][H] ⇌ C=CC(OCC)C(=C)C	hydrogenation of the C=C bond	-27.8
C=COC(C=C)C(=C)C + [H][H] ⇌ C=COC(C=C)C(C)C	hydrogenation of the C=C bond	-28.9
O=CCC(O)CC(F)(F)F ⇌ O=CCC(=O)CC(F)(F)F + [H][H]	loss of hydrogen from the alcohol	19.5
O=CCC(O)CC(F)(F)F + OO ⇌ O=C(O)CC(O)CC(F)(F)F + O	oxidation of the C(=O)-H group with hydrogen peroxide	-88.9
CS(=O)(=O)c1cc2cccc(C3CC3)c2[nH]1 + O[N+](=O)[O-] ⇌ CS(=O)(=O)c1cc2c([N+](=O)[O-])ccc(C3CC3)c2[nH]1 + O	nitration of the aromatic ring with nitric acid	-30.3
CS(=O)(=O)c1cc2cccc(C3CC3)c2[nH]1 + [H][H] ⇌ CCCc1cccc2cc(S(C)(=O)=O)[nH]c12	opening of the three-membered ring with hydrogen	-35.7
C#Cc1csc(N(C)C)n1 + ClCl ⇌ C#Cc1nc(N(C)C)sc1Cl + Cl	chlorination of the aromatic ring	-24.5
C#Cc1csc(N(C)C)n1 + C ⇌ C#C + Cc1csc(N(C)C)n1	exchange of groups with methane	5.3
COC(=O)CNC(=O)NCBr + C ⇌ CNC(=O)NCBr + COC(C)=O	exchange of groups with methane	3.9
COC(=O)CNC(=O)NCBr + C ⇌ CCNC(=O)NCBr + COC=O	exchange of groups with methane	8.9
OCCNC(=S)Nc1ccco1 + O[N+](=O)[O-] ⇌ O=[N+]([O-])c1ccoc1NC(=S)NCCO + O	nitration of the aromatic ring with nitric acid	-30.0
OCCNC(=S)Nc1ccco1 + ClCl ⇌ OC(Cl)CNC(=S)Nc1ccco1 + Cl	chlorination of a saturated carbon	-35.3
NC(=O)c1ccc(Cc2ccccc2)[nH]1 + C ⇌ Cc1ccc(C(N)=O)[nH]1 + Cc1ccccc1	exchange of groups with methane	2.7
NC(=O)c1ccc(Cc2ccccc2)[nH]1 + O ⇌ N + O=C(O)c1ccc(Cc2ccccc2)[nH]1	hydrolysis of the C(=O)-N bond	0.9